**Electron affinities of radicals, computed (isolated molecules, 298.15 K, ±0.02 eV)**

radical	anion	electron affinity (eV)
COCC=CC([O])=O	COCC=CC(=O)[O-]	3.494